## Deprotonation enthalpies of CC(=O)OC1CCCCC1Cc1ccccc1 (calculated, isolated molecules, 298.15 K, ±3 kJ/mol)

ion formed: atom; deprotonation enthalpy (kJ/mol)
- [CH2-]C(=O)OC1CCCCC1Cc1ccccc1: C; 1543.5